Bonds broken and formed (computed, gas phase, 298.15 K, bond dissociation enthalpies in kcal/mol, from a machine-learned potential, ±0.5 kcal/mol)

NC(=O)c1ccc(Cc2ccccc2)nn1 + CCl → C + NC(=O)c1ccc(C(Cl)c2ccccc2)nn1; broken H-C in NC(=O)c1ccc(Cc2ccccc2)nn1 84.4, C-Cl in CCl 83.6; formed H-C in C 104.7, C-Cl in NC(=O)c1ccc(C(Cl)c2ccccc2)nn1 66.3; ΔH 168.0 - 171.0 = -3.0 kcal/mol

NC(=O)c1ccc(O)nn1 + C → CC(=O)c1ccc(O)nn1 + N; broken C-N in NC(=O)c1ccc(O)nn1 105.5, C-H in C 104.7; formed C-C in CC(=O)c1ccc(O)nn1 89.4, N-H in N 107.2; ΔH 210.2 - 196.6 = 13.6 kcal/mol

NCc1ccc(C=O)nn1 + BrBr → O=CBr + NCc1ccc(Br)nn1; broken C-C in NCc1ccc(C=O)nn1 95.1, Br-Br in BrBr 46.0; formed C-Br in O=CBr 67.7, C-Br in NCc1ccc(Br)nn1 77.7; ΔH 141.1 - 145.4 = -4.3 kcal/mol

NCc1ccc(CO)nn1 + [H][H] → OCc1cccnn1 + CN; broken C-C in NCc1ccc(CO)nn1 94.8, H-H in [H][H] 104.1; formed C-H in OCc1cccnn1 109.4, C-H in CN 92.7; ΔH 198.9 - 202.1 = -3.2 kcal/mol